**Bond lengths and angles of CO/C(CN)=N\CP(C)C (computed, gas phase, atoms numbered as in the SMILES, hydrogens last)**

bond: length (Å)
- C1-O2: 1.422
- O2-C3: 1.363
- C3-C4: 1.515
- C4-N5: 1.447
- C3=N6: 1.266
- N6-C7: 1.449
- C7-P8: 1.855
- P8-C9: 1.836
- P8-C10: 1.836

angle: value (degrees)
- C1-O2-C3: 119.4
- O2-C3-C4: 118.2
- O2-C3-N6: 121.3
- C4-C3-N6: 120.5
- C3-C4-N5: 115.1
- C3-N6-C7: 118.9
- N6-C7-P8: 114.3
- C7-P8-C9: 100.8
- C7-P8-C10: 99.8
- C9-P8-C10: 99.1